Reaction enthalpies from bond strengths (calculated, gas phase, 298.15 K, bond dissociation enthalpies in kcal/mol, ±0.5 kcal/mol):

CP(CN)c1c[nH]cn1 + C (methane) → Cc1c[nH]cn1 + CPCN: ΔH 8.4 kcal/mol
  broken: C-P in CP(CN)c1c[nH]cn1 94.0, C-H in C (methane) 104.7
  formed: C-C in Cc1c[nH]cn1 109.5, P-H in CPCN 80.8